Conformers (computed, isolated molecules, atoms numbered as in the SMILES, hydrogens last, from a machine-learned potential, ±0.1 kcal/mol)

C=C(C)[C@@H]1C=CCC[C@H]1C1CCC1:

conformer	shape	ΔE (kcal/mol)
1	C1-C2-C4-C5 25°; C8-C9-C10-C11 -62°	0.00
2	C1-C2-C4-C5 -113°; C8-C9-C10-C11 -60°	0.26
3	C1-C2-C4-C5 -113°; C8-C9-C10-C11 -63°	1.33
4	C1-C2-C4-C5 -114°; C8-C9-C10-C11 51°	1.71
5	C1-C2-C4-C5 57°; C8-C9-C10-C11 -162°	1.82

C=C(C)[C@@H]1C=CCC[C@@H]1CC#N:

conformer	shape	ΔE (kcal/mol)
1	C1-C2-C4-C5 17°; C8-C9-C10-C11 53°	0.00
2	C1-C2-C4-C5 -120°; C8-C9-C10-C11 174°	0.91
3	C1-C2-C4-C5 40°; C8-C9-C10-C11 170°	1.07
4	C1-C2-C4-C5 39°; C8-C9-C10-C11 61°	1.36
5	C1-C2-C4-C5 -128°; C8-C9-C10-C11 -48°	1.92

C=C(C)[C@@H]1C=CCC[C@H]1CC#N:

conformer	shape	ΔE (kcal/mol)
1	C1-C2-C4-C5 -119°; C8-C9-C10-C11 62°	0.00
2	C1-C2-C4-C5 51°; C8-C9-C10-C11 63°	1.38
3	C1-C2-C4-C5 -116°; C8-C9-C10-C11 -158°	1.83
4	C1-C2-C4-C5 71°; C8-C9-C10-C11 -63°	2.08
5	C1-C2-C4-C5 62°; C8-C9-C10-C11 -171°	3.78

C=C(C)[C@@H]1C=CCC[C@@H]1CF:

conformer	shape	ΔE (kcal/mol)
1	C1-C2-C4-C5 38°; C8-C9-C10-F11 174°	0.00
2	C1-C2-C4-C5 17°; C8-C9-C10-F11 52°	0.08
3	C1-C2-C4-C5 36°; C8-C9-C10-F11 62°	0.80
4	C1-C2-C4-C5 -147°; C8-C9-C10-F11 56°	1.88
5	C1-C2-C4-C5 32°; C8-C9-C10-F11 -54°	1.97

C=C(C)[C@@H]1C=CCC[C@H]1CF:

conformer	shape	ΔE (kcal/mol)
1	C1-C2-C4-C5 -115°; C8-C9-C10-F11 -61°	0.00
2	C1-C2-C4-C5 25°; C8-C9-C10-F11 -56°	0.61
3	C1-C2-C4-C5 49°; C8-C9-C10-F11 64°	1.18
4	C1-C2-C4-C5 -112°; C8-C9-C10-F11 -53°	1.77
5	C1-C2-C4-C5 125°; C8-C9-C10-F11 -55°	2.47

C=C(C)[C@@H]1C=CCC[C@@H]1CO:

conformer	shape	ΔE (kcal/mol)
1	C1-C2-C4-C5 23°; C8-C9-C10-O11 158°; C9-C10-O11-H27 74°	0.00
2	C1-C2-C4-C5 -117°; C8-C9-C10-O11 178°; C9-C10-O11-H27 76°	0.03
3	C1-C2-C4-C5 38°; C8-C9-C10-O11 175°; C9-C10-O11-H27 -64°	0.81
4	C1-C2-C4-C5 16°; C8-C9-C10-O11 -68°; C9-C10-O11-H27 -67°	1.42
5	C1-C2-C4-C5 -120°; C8-C9-C10-O11 173°; C9-C10-O11-H27 -66°	1.99